Calculated bond lengths and angles (isolated molecules, atoms numbered as in the SMILES, hydrogens last)

**CC(=O)C[C@H]1CC[C@H](c2ccccc2)C1**

bond	length (Å)
C1-C2	1.507
C2=O3	1.212
C2-C4	1.515
C4-C5	1.514
C5-C6	1.526
C6-C7	1.525
C7-C8	1.552
C8-C9	1.507
C9:C10	1.397
C10:C11	1.389
C11:C12	1.392
C12:C13	1.389
C13:C14	1.392
C8-C15	1.551
C15-C5	1.533
C14:C9	1.394
C1-H16	1.090
C1-H17	1.085
C1-H18	1.090
C4-H19	1.095
C4-H20	1.096
C5-H21	1.094
C6-H22	1.090
C6-H23	1.095
C7-H24	1.092
C7-H25	1.089
C8-H26	1.091
C10-H27	1.083
C11-H28	1.081
C12-H29	1.081
C13-H30	1.081
C14-H31	1.083
C15-H32	1.087
C15-H33	1.094

angle	value (degrees)
C1-C2-O3	121.7
C1-C2-C4	116.4
O3-C2-C4	121.9
C2-C4-C5	113.9
C4-C5-C6	114.6
C4-C5-C15	114.1
C6-C5-C15	102.6
C5-C6-C7	102.4
C6-C7-C8	104.9
C7-C8-C9	111.9
C7-C8-C15	104.7
C9-C8-C15	114.8
C8-C9-C10	121.0
C8-C9-C14	120.6

**CC(=O)N[C@H]1CC[C@H](C#N)C1**

bond	length (Å)
C1-C2	1.508
C2=O3	1.222
C2-N4	1.356
N4-C5	1.455
C5-C6	1.543
C6-C7	1.525
C7-C8	1.535
C8-C9	1.460
C9#N10	1.157
C8-C11	1.536
C11-C5	1.549
C1-H12	1.089
C1-H13	1.088
C1-H14	1.086
N4-H15	1.002
C5-H16	1.088
C6-H17	1.088
C6-H18	1.088
C7-H19	1.088
C7-H20	1.092
C8-H21	1.090
C11-H22	1.086
C11-H23	1.090

angle	value (degrees)
C1-C2-O3	122.1
C1-C2-N4	115.9
O3-C2-N4	122.0
C2-N4-C5	122.8
N4-C5-C6	113.2
N4-C5-C11	114.0
C6-C5-C11	105.9
C5-C6-C7	104.9
C6-C7-C8	102.3
C7-C8-C9	113.3
C7-C8-C11	103.5
C9-C8-C11	113.1
C8-C9-N10	178.7
C8-C11-C5	105.2

**CC(=O)N[C@H]1CC[C@@H](C(=O)O)C1**

bond	length (Å)
C1-C2	1.509
C2=O3	1.222
C2-N4	1.355
N4-C5	1.452
C5-C6	1.528
C6-C7	1.531
C7-C8	1.562
C8-C9	1.501
C9=O10	1.209
C9-O11	1.344
C8-C12	1.542
C12-C5	1.526
C1-H13	1.088
C1-H14	1.088
C1-H15	1.087
N4-H16	1.008
C5-H17	1.088
C6-H18	1.087
C6-H19	1.092
C7-H20	1.090
C7-H21	1.087
C8-H22	1.087
O11-H23	0.966
C12-H24	1.089
C12-H25	1.088

angle	value (degrees)
C1-C2-O3	122.1
C1-C2-N4	115.6
O3-C2-N4	122.3
C2-N4-C5	121.2
N4-C5-C6	111.7
N4-C5-C12	109.5
C6-C5-C12	102.3
C5-C6-C7	103.7
C6-C7-C8	104.9
C7-C8-C9	109.0
C7-C8-C12	105.4
C9-C8-C12	112.5
C8-C9-O10	125.7
C8-C9-O11	112.3

**CC(=O)N[C@H]1CC[C@H](C(F)F)C1**

bond	length (Å)
C1-C2	1.509
C2=O3	1.219
C2-N4	1.359
N4-C5	1.456
C5-C6	1.523
C6-C7	1.534
C7-C8	1.548
C8-C9	1.504
C9-F10	1.365
C9-F11	1.362
C8-C12	1.542
C12-C5	1.529
C1-H13	1.088
C1-H14	1.087
C1-H15	1.088
N4-H16	1.004
C5-H17	1.089
C6-H18	1.090
C6-H19	1.090
C7-H20	1.087
C7-H21	1.089
C8-H22	1.089
C9-H23	1.090
C12-H24	1.086
C12-H25	1.091

angle	value (degrees)
C1-C2-O3	122.1
C1-C2-N4	115.9
O3-C2-N4	121.9
C2-N4-C5	121.4
N4-C5-C6	109.3
N4-C5-C12	111.2
C6-C5-C12	102.5
C5-C6-C7	104.1
C6-C7-C8	105.0
C7-C8-C9	112.2
C7-C8-C12	106.2
C9-C8-C12	111.4
C8-C9-F10	110.5
C8-C9-F11	110.5